**Torsional energies (computed, gas phase, the rest relaxed at each angle, atoms numbered as in the SMILES, hydrogens last, ±0.004 eV)**

**C#CCC(=C)O**

C2-C3-C4-C5 angle (degrees)  energy (eV)
0                            0.069
60                           0.201
120                          0.020
180                          0.055
240                          0.020
300                          0.201

**CC#CC=C=Cc1ccc(F)cc1**

C5-C6-C7-C8 angle (degrees)  energy (eV)
0                            0.000
60                           0.125
120                          0.124
180                          0.000
240                          0.124
300                          0.125

**FC(F)[C@@H]1C=CC1**

F1-C2-C4-C5 angle (degrees)  energy (eV)
0                            0.179
60                           0.050
120                          0.214
180                          0.045
240                          0.181
300                          0.012

**CC(=O)NC1CCC1**

C2-N4-C5-C6 angle (degrees)  energy (eV)
0                            0.204
60                           0.031
120                          0.005
180                          0.008
240                          0.005
300                          0.031